**Geometry, computed (gas phase, Å, at the energy minimum)**

26
C9H15NO
H 0.221 -0.657 -3.788
C -2.226 0.623 0.292
O 0.250 -1.730 -2.079
C -0.773 0.389 0.549
C 1.332 0.698 1.270
H -0.100 0.304 -2.325
C 0.074 1.251 1.303
H -1.415 -1.902 -0.860
C 2.406 -1.348 0.315
H 0.053 -2.747 -0.365
C 0.006 -0.657 0.093
H -2.679 -0.207 -0.247
H -2.776 0.750 1.226
H -0.774 3.224 1.275
H -1.356 -0.773 -2.975
C -0.336 2.517 1.982
H -2.384 1.527 -0.300
C -0.327 -1.814 -0.780
C -0.278 -0.652 -2.823
H 0.520 3.002 2.449
H -1.080 2.333 2.758
N 1.291 -0.454 0.535
H 2.459 -1.628 -0.734
H 2.255 1.035 1.713
H 3.321 -0.833 0.594
H 2.314 -2.249 0.922

Structure: COCc1c(C)c(C)cn1C

38
C14H18FN3O2
H -1.087 -0.446 0.012
C 0.786 -0.951 -0.924
C 0.994 0.813 0.894
H 0.213 -3.495 -1.931
C 2.612 -1.333 -2.454
C 0.577 -2.779 -2.667
H -0.859 2.992 -0.817
C 2.808 0.363 -0.765
C -3.170 1.042 2.563
C 0.403 2.172 0.529
H -2.175 -1.830 1.574
H 1.218 -3.306 -3.370
N -2.703 3.051 1.865
C -1.636 2.316 2.007
H -2.404 -3.027 0.277
C -0.586 -1.311 -0.429
C -1.723 -2.686 1.064
H 0.242 0.237 1.426
H 0.355 2.768 2.586
O -0.463 -2.346 0.535
H -0.285 -2.403 -3.220
H -1.214 -1.657 -1.258
N -0.475 2.088 -0.576
H -0.387 3.916 1.471
H 4.336 -0.079 -2.202
H 3.375 1.145 -0.278
N -1.885 1.032 2.452
F 1.506 3.020 0.235
C 3.345 -0.322 -1.844
H -0.008 1.693 -1.381
C 1.532 0.053 -0.292
O -3.748 2.194 2.239
C -0.285 2.858 1.708
C 1.337 -1.662 -2.004
H -3.816 0.244 2.887
H -1.571 -3.491 1.778
H 3.037 -1.881 -3.285
H 1.806 1.009 1.595

Structure: COCc1c(C)cccc1C[C@](N)(F)Cc1ncon1

38
C13H16F5O3P
C 0.772 3.540 0.340
H 1.586 3.309 -0.347
C 2.969 0.540 -2.040
H -1.984 4.635 1.196
F -3.703 0.253 -0.043
H -1.880 1.357 -1.226
O -0.738 0.894 0.448
H -1.712 2.950 1.688
O 1.750 -0.098 -1.722
F 2.477 -3.193 1.383
F 1.447 -4.970 0.773
C 1.689 -0.407 -0.341
C 0.415 -1.145 -0.068
C -3.128 -0.372 1.027
H -2.893 0.393 1.762
H 1.713 0.512 0.252
C -1.988 3.599 0.858
F -4.071 -1.195 1.548
O 1.476 -3.212 -0.607
C -0.908 1.611 -0.798
C 2.144 -3.928 0.320
C -1.962 -2.539 0.477
H 2.950 0.760 -3.103
P -0.828 3.428 -0.553
H 0.912 4.562 0.691
C -1.927 -1.156 0.591
H 2.548 -1.021 -0.061
H -0.127 1.310 -1.499
C -0.830 -3.237 0.078
F 3.248 -4.380 -0.243
H -2.876 -3.068 0.698
H -2.998 3.355 0.529
H 3.084 1.472 -1.478
C -0.749 -0.467 0.303
H 3.820 -0.110 -1.819
H 0.810 2.860 1.191
H -0.844 -4.310 -0.031
C 0.335 -2.531 -0.171

Structure: COCc1c(OC(F)(F)F)ccc(C(F)F)c1OCP(C)C

38
C13H18N4O3
H 3.048 -1.058 3.775
H 0.364 0.505 -3.559
H -2.156 -0.958 -2.651
H -0.390 -2.314 -1.039
C -0.024 1.086 2.632
H -2.013 0.291 -3.872
C -1.605 -0.055 -2.922
H 3.002 0.696 4.045
N 0.361 -1.647 -0.993
N 1.928 -0.370 -0.146
O 1.208 -0.333 4.166
H -2.312 -0.874 1.571
H -0.486 0.616 4.658
C 0.387 0.816 4.041
N 1.541 0.153 -1.369
H 1.232 -2.057 0.934
C -1.851 0.995 -1.837
H 0.369 2.204 -0.311
H -2.847 1.421 -1.965
C -1.018 0.888 0.588
H -0.455 -1.331 -5.050
C 0.598 -0.617 -1.854
O -1.781 -0.597 2.345
H 1.354 2.668 1.899
C -1.839 0.379 -0.454
C 0.045 -1.547 -4.107
C 0.533 1.989 1.745
O -2.564 -0.608 -0.229
C 2.482 -0.151 3.583
C -0.121 -0.378 -3.139
H 2.421 0.017 2.505
N -0.081 1.913 0.540
C -0.996 0.384 1.890
C 1.197 -1.430 0.060
H 1.097 -1.743 -4.309
H -0.399 -2.457 -3.699
H -1.133 1.813 -1.919
H 0.908 1.691 4.448

Structure: COCc1c[nH]c(C(=O)CC[C@H](C)c2nnc[nH]2)c1O

22
C10H9NO2
C -3.503 -0.665 0.766
H -0.988 -0.556 1.630
N -4.436 -0.949 1.390
H 1.834 1.048 0.446
C -1.383 0.353 -2.093
C 1.386 0.052 0.523
H -1.477 0.609 -3.141
C 2.481 -0.325 2.535
H 3.175 -1.030 2.069
H -3.488 -0.002 -1.814
H 2.296 -0.626 3.561
H 0.719 0.979 -3.419
O 2.169 0.826 -2.033
H 2.931 0.671 2.524
C -2.508 0.014 -1.362
C -0.119 0.373 -1.504
C 0.039 0.042 -0.145
C 1.010 0.753 -2.378
O 1.237 -0.325 1.869
C -1.091 -0.299 0.587
C -2.351 -0.312 -0.015
H 2.066 -0.631 0.002

Structure: COCc1cc(C#N)ccc1C=O

22
C9H11FO
H -3.553 0.592 0.835
H 4.032 0.284 -0.866
C -2.479 0.500 0.746
C 1.791 0.139 0.473
H 3.778 -1.288 -1.658
C -1.669 0.932 1.792
C -0.537 -0.169 -0.494
H 3.981 -1.203 0.106
C 0.296 0.253 0.537
F 0.496 1.214 2.669
C 3.563 -0.700 -0.771
H -2.081 1.356 2.696
H 2.165 -0.357 1.377
H -0.083 -0.603 -1.373
H -2.345 -1.304 -2.102
C -1.925 -0.050 -0.407
O 2.162 -0.587 -0.672
H -2.956 0.339 -2.252
C -0.302 0.801 1.661
H -3.777 -0.807 -1.198
C -2.799 -0.482 -1.551
H 2.240 1.140 0.450

Structure: COCc1cc(C)ccc1F